Enthalpies of homolysis, calculated (isolated molecules, 298.15 K, ±2 kJ/mol):

**CSCC(=O)Nc1cccc(N(C)C)c1**

bond: radicals formed; enthalpy of homolysis (kJ/mol)
C-H: CSCC(=O)Nc1[c]ccc(N(C)C)c1 + [H]; 479
C-N: CSCC([NH])=O + CN(C)c1c[c]ccc1; 471
C-H: CSCC(=O)Nc1c[c]cc(N(C)C)c1 + [H]; 470
C-H: CSCC(=O)Nc1cc[c]c(N(C)C)c1 + [H]; 469
C-H: CSCC(=O)Nc1[c]c(N(C)C)ccc1 + [H]; 466
N-H: CSCC(=O)[N]c1cccc(N(C)C)c1 + [H]; 415
C-N: CSCC(=O)Nc1c[c]ccc1 + C[N]C; 399
C-H: [CH2]SCC(=O)Nc1cccc(N(C)C)c1 + [H]; 397
C-H: CS[CH]C(=O)Nc1cccc(N(C)C)c1 + [H]; 379
C-H: [CH2]N(C)c1cccc(NC(=O)CSC)c1 + [H]; 377
C-N: CSC[C]=O + CN(C)c1cccc([NH])c1; 362
C-C: [CH2]SC + CN(C)c1cccc(N[C]=O)c1; 340
C-S: [CH3] + CN(C)c1cccc(NC(=O)C[S])c1; 313
C-S: C[S] + [CH2]C(=O)Nc1cccc(N(C)C)c1; 297
C-N: C[N]c1cccc(NC(=O)CSC)c1 + [CH3]; 294

**O=C(C=CC(O)C1CO1)c1ccncc1**

C-H: O=C(C=CC(O)C1CO1)c1[c]cncc1 + [H]; 469
C-H: O=C(C=[C]C(O)C1CO1)c1ccncc1 + [H]; 460
O-H: [O]C(C=CC(=O)c1ccncc1)C1CO1 + [H]; 459
C-H: O=C([C]=CC(O)C1CO1)c1ccncc1 + [H]; 453
C-H: O=C(C=CC(O)C1CO1)c1c[c]ncc1 + [H]; 450
C-H: O=C(C=CC(O)C1[CH]O1)c1ccncc1 + [H]; 440
C-H: O=C(C=CC(O)[C]1CO1)c1ccncc1 + [H]; 437
C-C: O=[C]c1ccncc1 + [CH]=CC(O)C1CO1; 413
C-C: O=[C]C=CC(O)C1CO1 + [c]1ccncc1; 404
C-C: [CH]=CC(=O)c1ccncc1 + O[CH]C1CO1; 403
C-O: O=C(C=C[CH]C1CO1)c1ccncc1 + [OH]; 329
C-H: O=C(C=C[C](O)C1CO1)c1ccncc1 + [H]; 280
C-C: O=C(C=C[CH]O)c1ccncc1 + [CH]1CO1; 275

**OCC1CC1CCl**

C-H: OCC1[CH]C1CCl + [H]; 457
C-H: OC[C]1CC1CCl + [H]; 449
C-H: OCC1C[C]1CCl + [H]; 447
O-H: [O]CC1CC1CCl + [H]; 441
C-C: OCC1[CH]C1 + [CH2]Cl; 412
C-C: [CH2]O + ClCC1[CH]C1; 405
C-H: OCC1CC1[CH]Cl + [H]; 404
C-H: O[CH]C1CC1CCl + [H]; 396
C-O: [OH] + [CH2]C1CC1CCl; 386
C-Cl: [CH2]C1CC1CO + [Cl]; 346

**CC(=O)CC(C)S**

C-H: [CH2]C(S)CC(C)=O + [H]; 425
C-H: [CH2]C(=O)CC(C)S + [H]; 403
C-H: C[C](S)CC(C)=O + [H]; 391
C-H: CC(=O)[CH]C(C)S + [H]; 382
S-H: CC(=O)CC(C)[S] + [H]; 370
C-C: [CH3] + CC(S)C[C]=O; 357
C-C: CC(=O)C[CH]S + [CH3]; 357
C-C: C[C]=O + [CH2]C(C)S; 349
C-C: [CH2]C(C)=O + C[CH]S; 330
C-S: C[CH]CC(C)=O + [SH]; 313